Acidities, computed (gas phase, 298.15 K, ±0.02 eV)

C=C(C=CCCO)OC:

| ion formed | atom | deprotonation enthalpy (eV) |
| --- | --- | --- |
| C=C(C=CCC[O-])OC | O | 16.226 |

C=C(C=CCF)C(N)=O:

| ion formed | atom | deprotonation enthalpy (eV) |
| --- | --- | --- |
| C=C(C=CCF)C([NH-])=O | N | 15.331 |

C=C(C=CCN)CC:

| ion formed | atom | deprotonation enthalpy (eV) |
| --- | --- | --- |
| C=C(C=CC[NH-])CC | N | 16.891 |

C=C(C=CF)CC#N:

| ion formed | atom | deprotonation enthalpy (eV) |
| --- | --- | --- |
| C=C(C=CF)[CH-]C#N | C | 15.254 |